One bond to hydrogen stretched or pressed, calculated positions (Å) and forces (kcal/mol/Å, ±0.2). Atoms in the order of the SMILES, hydrogens last

molecule	bond	relaxed length (Å)	length (Å)	force on H, away from its neighbour (kcal/mol/Å)	energy above the relaxed shape (kcal/mol)
C=CC[C@](N)(O)CC(C)(C)C	N5–H18	1.013	1.317	-121.2	25.3

## C=CC[C@](N)(O)CC(C)(C)C

C1: at (-3.042, -0.431, 2.962); force (0.2, -0.9, 0.3)
C2: at (-2.752, 0.323, 1.901); force (-0.7, -0.1, -1.3)
C3: at (-2.106, -0.192, 0.654); force (-1.2, -0.8, -0.3)
C4: at (-0.641, 0.256, 0.503); force (-2.8, 5.4, 11.1)
N5: at (0.118, -0.357, 1.565); force (-50.7, 4.3, 91.7)
O6: at (-0.579, 1.691, 0.526); force (-0.2, 0.5, -2.3)
C7: at (-0.155, -0.155, -0.887); force (1.5, -1.9, -0.3)
C8: at (1.336, -0.087, -1.272); force (0.1, 0.7, -0.3)
C9: at (1.999, 1.231, -0.874); force (0.6, -0.2, -0.5)
C10: at (2.127, -1.265, -0.701); force (-0.6, -0.2, 0.7)
C11: at (1.386, -0.199, -2.799); force (0.4, 0.3, -0.3)
H12: at (-3.505, -0.011, 3.843); force (-0.3, 0.1, 0.2)
H13: at (-2.833, -1.494, 2.965); force (-0.1, 0.6, 0.1)
H14: at (-2.993, 1.381, 1.930); force (0.1, 0.2, 0.0)
H15: at (-2.131, -1.282, 0.647); force (0.1, 0.5, 0.2)
H16: at (-2.648, 0.173, -0.220); force (-0.2, 0.1, 0.1)
H17: at (1.047, 0.037, 1.614); force (-0.7, 4.8, 6.6)
H18: at (-0.475, -0.151, 2.723); force (54.9, -12.3, -107.6)
H19: at (-0.810, 1.975, 1.414); force (0.3, -0.8, 0.8)
H20: at (-0.712, 0.481, -1.580); force (-0.1, 0.1, 0.7)
H21: at (-0.491, -1.180, -1.057); force (0.0, -0.1, -0.1)
H22: at (3.013, 1.263, -1.278); force (-0.5, 0.1, 0.2)
H23: at (1.443, 2.084, -1.261); force (0.1, -0.1, 0.1)
H24: at (2.065, 1.353, 0.206); force (-0.2, 0.0, 0.2)
H25: at (1.686, -2.211, -1.019); force (0.0, -0.2, -0.1)
H26: at (3.154, -1.232, -1.066); force (0.4, 0.1, -0.1)
H27: at (2.152, -1.268, 0.386); force (0.0, 0.1, 0.0)
H28: at (0.892, 0.652, -3.269); force (0.0, -0.1, 0.0)
H29: at (0.892, -1.111, -3.139); force (-0.2, -0.3, -0.1)
H30: at (2.420, -0.227, -3.147); force (-0.3, 0.1, 0.2)